**Geometry, computed (gas phase, Å, at the energy minimum)**

50
C17H27BNO3P
C -1.77 -0.17 0.34
N -4.25 0.43 0.35
C 3.41 0.12 0.06
O -0.36 -1.12 3.65
O 1.47 2.73 -1.99
C 2.47 -1.24 2.23
H -3.63 -1.55 -1.42
H -4.57 -2.18 -0.07
H 3.81 0.74 -0.75
C 4.50 -0.16 1.09
H -0.70 -0.46 -3.66
C -0.93 -0.39 1.46
H 1.78 1.30 -3.83
H 5.34 -0.68 0.61
C -1.88 2.22 -3.04
H 4.50 -1.96 2.33
C 0.85 0.65 0.20
H 1.24 3.15 -1.17
C -3.23 -0.61 0.50
C 1.74 0.07 2.03
H -2.60 2.45 -3.83
H -1.94 3.02 -2.30
H 4.90 0.79 1.45
H 4.22 -0.48 3.22
P -2.42 0.64 -2.28
H -0.89 2.20 -3.49
H -4.25 0.77 -0.60
H -2.25 -0.45 3.15
H -1.82 -2.04 2.51
H -1.96 -1.58 -3.12
H -4.03 1.22 0.95
H 1.76 0.67 2.95
H -0.69 -1.53 4.45
H -2.86 -2.61 -0.24
C 0.09 0.85 -0.94
H -2.31 -0.45 -4.43
C -1.43 -1.04 2.73
O 1.19 0.80 -3.26
C 2.26 0.83 0.75
B 0.90 1.49 -2.13
C -1.26 0.42 -0.85
C -1.77 -0.57 -3.49
C -3.59 -1.81 -0.36
C 0.38 0.02 1.34
H 3.06 -0.81 -0.39
H 2.23 -1.91 1.40
C 3.98 -1.00 2.29
H 2.52 1.87 0.95
H -3.34 -0.95 1.53
H 2.13 -1.73 3.14
SMILES: C[C@H](N)c1c(CO)c2c(c(B(O)O)c1P(C)C)[C@@H]1CCCC[C@H]21

50
C17H27BNO3P
H 1.42 -5.10 -0.58
H 1.67 -3.77 0.57
H -2.66 1.36 2.51
H -0.64 -1.07 -4.00
O -0.27 2.01 -3.42
H -1.53 1.37 3.85
H 0.40 -3.10 3.34
C 2.53 -0.83 -3.05
C 0.48 -0.57 -1.57
H 2.91 -1.35 -3.94
H -0.24 4.52 0.39
C 0.09 -1.50 -0.57
H -0.56 5.10 2.66
H -0.19 1.16 -3.89
H -1.58 -4.94 -0.26
C -1.28 -3.97 0.13
P -0.09 -3.27 -1.08
H -2.17 -3.34 0.18
C -0.39 0.30 0.88
C -0.58 1.42 1.90
C -0.57 2.40 0.69
C -1.71 1.77 2.85
H 1.69 1.81 -2.79
C 0.38 0.83 -1.37
C 1.05 -1.13 -2.87
H -0.88 -4.11 1.13
C 0.68 1.92 -2.38
H -2.54 3.67 2.19
N 0.28 -0.66 -4.04
H 0.32 3.71 3.24
C -1.77 3.33 2.89
O 0.55 -2.68 2.49
H -1.61 2.57 0.40
H 3.09 -1.18 -2.19
C -0.44 4.02 2.52
H -2.08 3.67 3.88
H 0.37 1.54 2.42
H 2.31 -3.66 -1.09
O -1.62 -1.67 2.78
H 0.97 -2.22 -2.82
H 0.66 2.87 -1.86
H 2.73 0.24 -3.18
B -0.48 -1.89 2.05
C -0.10 1.21 -0.14
H -1.65 -2.10 3.63
H 0.72 -1.00 -4.89
H 1.14 3.66 1.07
C -0.30 -1.07 0.73
C 1.48 -4.02 -0.47
C 0.05 3.72 1.08
SMILES: C[C@H](N)c1c(CO)c2c(c(B(O)O)c1P(C)C)[C@@H]1CCCC[C@@H]21

15
C4H7N3O
N -0.64 -1.04 1.73
H 1.74 -0.60 -1.85
H 1.71 0.74 -0.70
C -0.52 1.14 1.36
H -0.48 0.13 -2.47
H -0.23 -1.61 -0.71
C 1.47 -0.31 -0.83
C -0.02 -0.54 -0.60
H 2.06 -0.90 -0.14
N -0.83 1.02 2.62
O -0.90 -0.32 2.86
N -0.78 0.30 -1.52
H -0.40 2.10 0.90
C -0.39 -0.16 0.80
H -1.77 0.07 -1.47
SMILES: C[C@H](N)c1cnon1

30
C9H15N3O3
C 0.59 2.28 -1.22
H -0.64 -0.11 -2.93
H -2.52 -0.31 -0.76
H -0.51 0.64 2.12
O -2.12 -3.71 -1.12
O 0.04 1.76 -2.36
C 0.06 1.56 2.15
O -0.92 -2.42 -2.39
N -1.41 -2.73 -1.32
C -0.21 0.45 -2.12
C 0.68 1.34 -0.26
H 0.84 3.32 -1.25
C 1.20 1.50 1.13
H 2.14 -1.30 -0.02
H -1.06 -2.57 0.71
H -0.59 2.40 1.92
H 2.29 2.90 2.15
H 1.41 -2.36 -1.24
C 1.28 -1.92 -0.25
N 0.07 -1.11 -0.17
C -2.37 -0.97 0.10
C -1.13 -1.82 -0.08
H 1.81 0.62 1.37
C 0.15 0.13 -0.85
H 1.22 -2.72 0.49
H 0.46 1.69 3.16
H -2.27 -0.37 0.99
H 2.78 2.70 0.61
N 1.96 2.75 1.21
H -3.24 -1.62 0.20
SMILES: C[C@H](N)c1cocc1N(C)[C@@H](C)[N+](=O)[O-]

30
C9H15N3O3
H -2.12 -1.31 -1.93
C 2.06 0.67 0.71
H 3.08 1.06 0.60
C 1.49 0.59 -0.67
C 0.28 -0.04 -1.17
H 3.04 1.60 -1.90
H -2.64 -0.16 2.25
H 1.65 1.65 2.46
C 2.15 -0.70 1.38
N -0.69 -0.75 -0.44
H -1.98 -2.38 -0.53
H 1.16 -1.15 1.46
H 2.57 -0.60 2.38
C 0.30 0.14 -2.52
H -1.68 -1.60 1.91
C 2.11 1.07 -1.78
O -2.59 2.02 0.67
N 1.24 1.55 1.55
H 1.20 2.48 1.14
H -0.66 0.60 1.11
H 2.79 -1.36 0.81
H -0.38 -0.15 -3.31
O 1.42 0.81 -2.91
H -0.70 -2.36 -1.74
C -1.38 0.01 0.54
C -2.27 -0.80 1.47
C -1.42 -1.74 -1.21
N -2.29 1.10 -0.07
H -3.11 -1.24 0.94
O -2.64 0.98 -1.23
SMILES: C[C@@H](N(C)c1cocc1[C@H](C)N)[N+](=O)[O-]

41
C11H18N10O2
H -1.58 -2.06 -3.73
H 1.09 -1.67 -2.69
C -0.91 -1.83 -2.90
H -2.39 -0.53 -2.06
O -1.85 -2.82 -0.92
C -0.50 -0.03 -1.18
H 1.31 -1.24 -5.10
N 3.62 2.86 5.30
C -1.09 -2.94 -1.87
N 0.76 0.28 -1.50
C -2.34 -0.22 0.65
O 4.08 3.95 4.57
N -2.37 -1.26 1.67
H 3.15 1.20 1.31
H 1.77 3.27 1.53
H -2.38 1.41 2.06
H -1.71 -1.04 2.40
H -2.10 -2.14 1.25
N -0.07 0.44 1.10
H -1.25 0.26 -3.13
H -0.46 -4.83 -1.49
H 0.93 -0.04 -4.05
C 2.15 1.15 1.75
C 2.66 2.94 3.41
H -2.94 -0.58 -0.18
C -2.96 1.06 1.20
H -3.97 0.86 1.53
H 0.73 2.45 2.70
H -2.97 1.85 0.45
C 1.18 0.71 0.70
N 3.45 3.97 3.37
N 2.77 2.26 4.61
N 0.59 -0.90 -4.47
C -0.93 0.07 0.17
N -0.37 -4.05 -2.11
C -1.34 -0.47 -2.33
N 1.62 0.65 -0.55
C 1.75 2.52 2.31
H 2.16 0.42 2.56
H 0.27 -4.06 -2.89
N 0.44 -1.89 -3.44
SMILES: C[C@H](N)c1nc(CCc2nnon2)nnc1C[C@@H](NN)C(N)=O